Calculated positions (nm) and forces (kJ/mol/nm, ±9), a distorted molecule. Atoms in the order of the SMILES, hydrogens last

COCN(C)C(=O)C[S@](C)=O

Energy above the relaxed shape: 25.7 kJ/mol

atom,x (nm),y (nm),z (nm),Fx (kJ/mol/nm),Fy (kJ/mol/nm),Fz (kJ/mol/nm)
C1,-0.0939,0.3026,0.0036,-805,-660,172
O2,-0.0501,0.2103,-0.0949,54,294,182
C3,0.0600,0.1350,-0.0532,-653,-889,436
N4,0.0301,0.0494,0.0618,-282,-470,-338
C5,0.0887,0.0810,0.1918,123,-1737,-822
C6,-0.0382,-0.0673,0.0476,-1268,-924,1600
O7,-0.0635,-0.1444,0.1433,759,1080,-1169
C8,-0.1017,-0.1024,-0.0862,736,646,-2
S9,0.0104,-0.2068,-0.1849,970,1222,-626
C10,0.0222,-0.3424,-0.0743,492,-90,1404
O11,0.1457,-0.1364,-0.1873,-1424,-789,172
H12,-0.1745,0.3601,-0.0407,82,79,-54
H13,-0.1347,0.2517,0.0930,203,58,-381
H14,-0.0145,0.3674,0.0357,515,417,51
H15,0.0905,0.0731,-0.1364,117,19,-148
H16,0.1412,0.1947,-0.0185,652,780,-37
H17,0.0776,0.1819,0.2131,-578,1787,477
H18,0.0440,0.0155,0.2657,-39,151,64
H19,0.1946,0.0634,0.1873,563,-298,88
H20,-0.1947,-0.1553,-0.0696,18,-183,120
H21,-0.1216,-0.0129,-0.1449,35,-85,-177
H22,0.0887,-0.4135,-0.1208,145,-218,-156
H23,0.0641,-0.3101,0.0241,-340,-192,-784
H24,-0.0759,-0.3863,-0.0586,-75,1,-72